Computed tautomers (gas phase, 298.15 K, from a machine-learned potential, ±0.5 kcal/mol)

tautomer A	tautomer B	ΔH (A to B) (kcal/mol)	ΔG (A to B) (kcal/mol)
C=C(O)NC1CCC(c2cccs2)C1=O	CC(=O)NC1CCC(c2cccs2)C1=O	-25.7	-26.7
C=C(O)NC1CCC(c2cccs2)=C1O	CC(=O)NC1CCC(c2cccs2)C1=O	-28.6	-29.3
CC(O)=NC1CCC(c2cccs2)C1=O	CC(=O)NC1CCC(c2cccs2)C1=O	-11.8	-13.2
CC(=O)NC1=C(O)C(c2cccs2)CC1	CC(=O)NC1CCC(c2cccs2)C1=O	-4.5	-5.2
C#CCOC(O)=C(O)CO	C#CCOC(=O)C(O)CO	-26.4	-26.4
C#CCOC(O)C(O)C=O	C#CCOC(=O)C(O)CO	-15.6	-15.6
C#CCOC(O)C(=O)CO	C#CCOC(=O)C(O)CO	-13.7	-13.3
C#CCOC(O)C(O)=CO	C#CCOC(=O)C(O)CO	-23.1	-23.1
OC1=CC1Cc1ccccc1	O=C1CC1Cc1ccccc1	-22.2	-22.0
OC1=C(Cc2ccccc2)C1	O=C1CC1Cc1ccccc1	-20.9	-20.3